Computed conformers of CP(C)c1snnc1N[C@H]1CCC[C@H]2CCC[C@@H]2CN1 (gas phase, atoms numbered as in the SMILES, hydrogens last, ±0.004 eV)

conformer: shape, energy above the lowest (eV)
- 1: C1-P2-C4-S5 -81°; N7-C8-N9-C10 -26°; C8-N9-C10-C11 -180°, 0.000
- 2: C1-P2-C4-S5 -39°; N7-C8-N9-C10 15°; C8-N9-C10-C11 159°, 0.034
- 3: C1-P2-C4-S5 -73°; N7-C8-N9-C10 -28°; C8-N9-C10-C11 -176°, 0.075
- 4: C1-P2-C4-S5 -13°; N7-C8-N9-C10 26°; C8-N9-C10-C11 76°, 0.189
- 5: C1-P2-C4-S5 85°; N7-C8-N9-C10 29°; C8-N9-C10-C11 65°, 0.190